Conformers of N/C(=N/OC(=O)Nc1cccs1)c1ccccc1Cl (calculated, isolated molecules, atoms numbered as in the SMILES, hydrogens last, ±0.004 eV)

conformer: shape, energy above the lowest (eV)
1: H20-N1-C2-N3 148°; C2-N3-O4-C5 167°; N3-O4-C5-O6 -179°; O4-C5-N7-C8 180°; C5-N7-C8-C9 -179°, 0.000
2: H20-N1-C2-N3 -12°; C2-N3-O4-C5 -171°; N3-O4-C5-O6 179°; O4-C5-N7-C8 -179°; C5-N7-C8-C9 178°, 0.000
3: H20-N1-C2-N3 151°; C2-N3-O4-C5 -178°; N3-O4-C5-O6 179°; O4-C5-N7-C8 179°; C5-N7-C8-C9 3°, 0.040
4: H20-N1-C2-N3 -152°; C2-N3-O4-C5 90°; N3-O4-C5-O6 -14°; O4-C5-N7-C8 173°; C5-N7-C8-C9 6°, 0.116